Computed reaction thermochemistry (gas phase, 298.15 K, machine-learned potential, ±3 kJ/mol)

reaction: type; heat of reaction (kJ/mol); Gibbs energy of reaction (kJ/mol); log10 K
CN(C)c1cccc(NCO)c1 → CN(C)c1cccc(NC=O)c1 + [H][H]: loss of hydrogen from the alcohol; 15.1; -20.9; 3.7
CN(C)c1cccc(NCS(C)(=O)=O)c1 + ClCl → CN(CCl)c1cccc(NCS(C)(=O)=O)c1 + Cl: chlorination of a saturated carbon; -135.2; -131.5; 23.0